## Enthalpies of isomers of C5H9NO2S, calculated (gas phase, 298.15 K, machine-learned potential, ±0.018 eV)

| isomer | ΔH relative to the lowest isomer listed (eV) |
| --- | --- |
| C#CCNS(=O)(=O)CC | 0.000 |
| C#CCS(=O)(=O)NCC | 0.027 |